# Geometry and vibrations, computed (gas phase, Å, at the energy minimum)

## COC(=O)[C@@H]1COC(=O)[C@@H]1S(C)(=O)=O, C7H10O6S

Vibrational wavenumbers, cm⁻¹: 52, 72, 81, 91, 148, 153, 162, 187, 190, 214, 241, 265, 305, 324, 360, 396, 455, 491, 543, 573, 632, 694, 740, 764, 785, 815, 893, 924, 972, 981, 989, 1048, 1066, 1077, 1140, 1173, 1186, 1204, 1212, 1220, 1231, 1252, 1275, 1331, 1358, 1378, 1382, 1421, 1456, 1466, 1480, 1497, 1507, 1528, 1806, 1836, 3062, 3070, 3071, 3107, 3131, 3158, 3169, 3172, 3183, 3187
Zero-point energy: 474.5 kJ/mol
Entropy at 298.15 K (vibrations below 60 cm^-1 counted as 60): 492.8 J/(mol K)
Rotational constants (GHz): 0.960, 0.571, 0.441

24
COC(=O)[C@@H]1COC(=O)[C@@H]1S(C)(=O)=O
O 1.247 -1.376 1.374
O -0.481 1.069 2.592
C -0.802 -2.868 0.762
C -0.885 -0.086 0.590
H -0.142 -3.732 0.731
H 0.260 0.912 -4.042
H 1.388 1.203 1.711
C -0.229 1.260 0.265
H 1.572 1.880 -3.308
C 0.931 1.010 -3.197
H -1.576 -2.953 0.004
C 0.399 1.638 1.601
O 1.925 1.448 -0.789
H -1.224 -2.732 1.754
C 0.739 1.293 -0.896
O -1.957 -0.610 2.715
O 0.082 1.161 -2.049
C -1.196 0.060 2.078
S 0.226 -1.492 0.376
H -1.042 1.947 0.028
H 0.432 2.708 1.772
O 0.579 -1.558 -1.011
H 1.538 0.117 -3.077
H -1.783 -0.297 0.015

## COC(=O)[C@@H]1COC(=O)[C@H]1S(C)(=O)=O, C7H10O6S

Vibrational wavenumbers, cm⁻¹: 35, 46, 53, 112, 123, 146, 152, 171, 185, 203, 241, 267, 289, 328, 356, 408, 491, 508, 551, 616, 647, 701, 706, 788, 804, 858, 876, 907, 969, 989, 989, 1029, 1050, 1085, 1125, 1176, 1186, 1194, 1214, 1220, 1244, 1255, 1266, 1292, 1360, 1375, 1397, 1413, 1456, 1464, 1482, 1498, 1508, 1529, 1798, 1841, 3064, 3072, 3093, 3101, 3126, 3158, 3168, 3171, 3184, 3189
Zero-point energy: 474.3 kJ/mol
Entropy at 298.15 K (vibrations below 60 cm^-1 counted as 60): 498.9 J/(mol K)
Rotational constants (GHz): 1.066, 0.436, 0.385

24
COC(=O)[C@@H]1COC(=O)[C@H]1S(C)(=O)=O
O -1.464 1.313 2.135
H -0.764 3.651 0.811
C -0.744 -1.237 -1.128
H -1.813 -1.390 -1.003
C 1.319 -1.092 0.339
H -2.551 3.605 0.785
O -0.549 -0.239 -2.143
C -1.639 3.203 0.349
H -0.263 -2.149 -1.462
C -0.204 0.840 -0.089
O -2.796 0.878 0.089
H -1.629 3.329 -0.729
O -0.248 1.977 -2.241
H 0.666 1.383 0.274
H -0.680 -0.980 1.031
H 3.334 -2.696 -0.184
O 2.271 -0.356 0.355
C -0.331 0.971 -1.600
H 2.600 -4.000 0.792
O 1.389 -2.417 0.490
C -0.121 -0.659 0.153
S -1.663 1.485 0.727
C 2.717 -2.929 0.679
H 3.162 -2.492 1.569

## COC(=O)[C@@H]1COC(=O)[C@@H]1c1ccc(C#N)cc1, C13H11NO4

Vibrational wavenumbers, cm⁻¹: 31, 40, 56, 64, 90, 109, 137, 155, 156, 171, 204, 250, 267, 310, 336, 393, 408, 431, 456, 526, 548, 562, 588, 647, 660, 694, 730, 759, 763, 799, 832, 855, 864, 901, 917, 965, 979, 991, 1041, 1052, 1058, 1077, 1122, 1134, 1185, 1188, 1202, 1210, 1217, 1227, 1231, 1242, 1271, 1274, 1314, 1337, 1359, 1379, 1420, 1448, 1481, 1497, 1507, 1535, 1549, 1611, 1661, 1799, 1854, 2281, 3067, 3084, 3089, 3120, 3152, 3153, 3182, 3185, 3189, 3210, 3213
Zero-point energy: 580.5 kJ/mol
Entropy at 298.15 K (vibrations below 60 cm^-1 counted as 60): 537.6 J/(mol K)
Rotational constants (GHz): 0.581, 0.334, 0.250

29
COC(=O)[C@@H]1COC(=O)[C@@H]1c1ccc(C#N)cc1
H 2.867 0.694 0.687
N -5.341 -0.912 -1.135
C 0.504 3.077 -1.313
H 1.097 3.192 -2.215
O 2.512 -2.099 0.817
H 0.389 4.025 -0.802
O 1.451 -2.220 2.784
H 1.070 0.385 2.162
H -0.465 2.655 -1.570
H -0.938 1.484 1.435
H -3.237 1.282 0.544
C -4.267 -0.828 -0.711
O 1.179 2.217 -0.381
H 1.930 -1.582 -1.103
C 1.069 -0.303 1.322
H -2.364 -2.695 -0.784
C -1.249 0.571 0.945
H 3.596 -1.169 -0.648
C 2.567 -1.205 -0.305
C -2.538 0.464 0.445
C 1.670 -1.632 1.769
C 2.058 0.132 0.219
C 1.435 0.990 -0.851
O 1.178 0.626 -1.969
C -0.760 -1.664 0.203
C -0.346 -0.486 0.825
C -2.936 -0.714 -0.187
H -0.084 -2.505 0.121
C -2.046 -1.782 -0.303

## COC(=O)[C@@H]1COC(=O)[C@H]1c1ccc(OC)cc1, C13H14O5

Vibrational wavenumbers, cm⁻¹: 10, 29, 44, 56, 92, 110, 120, 152, 169, 175, 204, 234, 257, 284, 296, 310, 357, 381, 422, 466, 480, 530, 570, 595, 627, 648, 711, 736, 741, 778, 800, 823, 845, 868, 906, 936, 951, 979, 982, 1033, 1044, 1076, 1082, 1088, 1122, 1132, 1170, 1183, 1186, 1199, 1203, 1213, 1219, 1223, 1244, 1276, 1290, 1312, 1340, 1342, 1372, 1388, 1422, 1459, 1480, 1482, 1497, 1507, 1508, 1518, 1529, 1559, 1630, 1666, 1792, 1855, 3023, 3038, 3058, 3070, 3092, 3094, 3146, 3154, 3159, 3178, 3186, 3187, 3207, 3222
Zero-point energy: 670.6 kJ/mol
Entropy at 298.15 K (vibrations below 60 cm^-1 counted as 60): 550.6 J/(mol K)
Rotational constants (GHz): 0.595, 0.264, 0.202

32
COC(=O)[C@@H]1COC(=O)[C@H]1c1ccc(OC)cc1
C 4.048 1.079 -3.079
H -2.384 -0.817 3.240
H -1.023 1.094 1.848
C -0.354 0.258 1.619
C -2.479 -0.693 0.620
H -3.941 -0.772 -1.565
H -4.890 -1.329 -0.176
H 3.539 -0.087 -0.928
O 1.369 0.374 3.360
H 4.002 -0.009 -3.155
C 2.565 0.366 -0.827
O -2.858 -1.759 -0.094
C -1.226 -0.978 1.405
H -0.910 1.984 -0.369
H -4.245 -2.518 -1.344
H -0.657 -1.765 0.912
H 4.718 1.357 -2.263
C 2.083 1.262 -1.777
C 0.063 1.528 -0.496
H -1.701 -2.443 2.980
H 0.473 2.543 -2.350
C 0.826 1.843 -1.607
O 2.761 1.635 -2.894
C 0.530 0.627 0.465
O -0.362 -1.022 3.591
O -3.086 0.348 0.652
H 2.181 -0.623 1.027
H 4.421 1.491 -4.010
C 0.355 -0.079 2.923
C 1.784 0.056 0.285
C -4.068 -1.574 -0.843
C -1.534 -1.379 2.850